# Bond lengths and angles of C[C@H](CCO)CC(=O)O, computed (gas phase, atoms numbered as in the SMILES, hydrogens last)

bond	length (Å)
C1-C2	1.523
C2-C3	1.536
C3-C4	1.518
C4-O5	1.417
C2-C6	1.521
C6-C7	1.503
C7=O8	1.207
C7-O9	1.345
C1-H10	1.090
C1-H11	1.090
C1-H12	1.092
C2-H13	1.092
C3-H14	1.092
C3-H15	1.093
C4-H16	1.093
C4-H17	1.093
O5-H18	0.963
C6-H19	1.093
C6-H20	1.093
O9-H21	0.966

angle	value (degrees)
C1-C2-C3	111.1
C1-C2-C6	110.4
C3-C2-C6	111.6
C2-C3-C4	112.5
C3-C4-O5	112.3
C2-C6-C7	112.9
C6-C7-O8	126.1
C6-C7-O9	112.0
O8-C7-O9	121.9